Conformers, calculated (gas phase, atoms numbered as in the SMILES, hydrogens last, ±0.004 eV)

O=S(=O)(c1ccccc1)[C@@H]1CCCc2scnc21:

| conformer | shape | ΔE (eV) |
| --- | --- | --- |
| 1 | O1-S2-C4-C5 147°; O1-S2-C10-C11 -59° | 0.000 |
| 2 | O1-S2-C4-C5 -168°; O1-S2-C10-C11 75° | 0.065 |
| 3 | O1-S2-C4-C5 144°; O1-S2-C10-C11 -157° | 0.068 |
| 4 | O1-S2-C4-C5 145°; O1-S2-C10-C11 -154° | 0.068 |

O[C@@H](/C=C/c1ccco1)C1CC1:

| conformer | shape | ΔE (eV) |
| --- | --- | --- |
| 1 | H13-O1-C2-C3 -167°; O1-C2-C3-C4 4°; C3-C4-C5-C6 -179°; O1-C2-C10-C11 82° | 0.000 |
| 2 | H13-O1-C2-C3 -83°; O1-C2-C3-C4 3°; C3-C4-C5-C6 179°; O1-C2-C10-C11 -151° | 0.038 |
| 3 | H13-O1-C2-C3 -71°; O1-C2-C3-C4 -5°; C3-C4-C5-C6 180°; O1-C2-C10-C11 146° | 0.041 |
| 4 | H13-O1-C2-C3 -56°; O1-C2-C3-C4 132°; C3-C4-C5-C6 -180°; O1-C2-C10-C11 147° | 0.054 |
| 5 | H13-O1-C2-C3 61°; O1-C2-C3-C4 13°; C3-C4-C5-C6 -178°; O1-C2-C10-C11 -36° | 0.058 |

O[C@@H](/C=C\c1ccco1)C1CC1:

| conformer | shape | ΔE (eV) |
| --- | --- | --- |
| 1 | H13-O1-C2-C3 -167°; O1-C2-C3-C4 -138°; C3-C4-C5-C6 177°; O1-C2-C10-C11 82° | 0.000 |
| 2 | H13-O1-C2-C3 65°; O1-C2-C3-C4 -79°; C3-C4-C5-C6 -170°; O1-C2-C10-C11 155° | 0.006 |
| 3 | H13-O1-C2-C3 -84°; O1-C2-C3-C4 -144°; C3-C4-C5-C6 -18°; O1-C2-C10-C11 -81° | 0.019 |
| 4 | H13-O1-C2-C3 62°; O1-C2-C3-C4 -140°; C3-C4-C5-C6 174°; O1-C2-C10-C11 34° | 0.027 |
| 5 | H13-O1-C2-C3 -15°; O1-C2-C3-C4 -77°; C3-C4-C5-C6 17°; O1-C2-C10-C11 -40° | 0.034 |